Spider of single atoms of Si, Si39, calculated:

Start (Å):
Si (2.32, -0.01, 0.08); Si (1.37, 1.80, -0.03); Si (-0.50, 1.91, 0.01); Si (-1.89, 1.00, 0.09); Si (-1.84, -0.98, -0.10); Si (-0.37, -1.94, -0.03); Si (1.36, -1.90, 0.02); Si (4.03, 1.74, 1.06); Si (5.73, 2.55, 1.67); Si (7.13, 2.99, 0.09); Si (8.35, 3.54, -1.56); Si (1.58, 3.99, 1.04); Si (2.34, 5.68, 1.75); Si (2.94, 7.09, 0.16); Si (3.36, 8.39, -1.47); Si (-1.76, 3.99, 1.03); Si (-2.46, 5.68, 1.75); Si (-2.94, 6.98, 0.11); Si (-3.55, 8.22, -1.58); Si (-4.06, 1.67, 1.02); Si (-5.71, 2.34, 1.87); Si (-7.02, 2.82, 0.13); Si (-8.41, 3.39, -1.60); Si (-3.98, -1.69, 0.93); Si (-5.59, -2.45, 1.73); Si (-7.02, -2.95, 0.19); Si (-8.09, -3.53, -1.43); Si (-1.61, -4.03, 1.04); Si (-2.29, -5.74, 1.78); Si (-2.83, -7.06, 0.14); Si (-3.45, -8.28, -1.50); Si (1.72, -3.91, 1.10); Si (2.41, -5.74, 1.86); Si (2.90, -7.02, 0.08); Si (3.51, -8.26, -1.55); Si (3.88, -1.59, 0.91); Si (5.71, -2.38, 1.69); Si (7.09, -2.76, 0.15); Si (8.36, -3.39, -1.58)

Relaxed: Si39
Energy released: 58.4 eV, ±2%